Conformers of CO/C(CC(C)=O)=N\CS(C)(=O)=O, computed (isolated molecules, atoms numbered as in the SMILES, hydrogens last, from a machine-learned potential, ±0.004 eV):

| conformer | shape | energy above the lowest (eV) |
| --- | --- | --- |
| 1 | C1-O2-C3-C4 10°; O2-C3-C4-C5 75°; C3-C4-C5-C6 56°; C3-N8-C9-S10 -100°; N8-C9-S10-C11 -62° | 0.000 |
| 2 | C1-O2-C3-C4 22°; O2-C3-C4-C5 -77°; C3-C4-C5-C6 -52°; C3-N8-C9-S10 94°; N8-C9-S10-C11 62° | 0.002 |
| 3 | C1-O2-C3-C4 -37°; O2-C3-C4-C5 -61°; C3-C4-C5-C6 -59°; C3-N8-C9-S10 -88°; N8-C9-S10-C11 -63° | 0.046 |
| 4 | C1-O2-C3-C4 -7°; O2-C3-C4-C5 -78°; C3-C4-C5-C6 -159°; C3-N8-C9-S10 -97°; N8-C9-S10-C11 -61° | 0.074 |